Computed conformers of C[Si](C)(C)/C=C/C(=O)OCC#N (isolated molecules, atoms numbered as in the SMILES, hydrogens last, machine-learned potential, ±0.004 eV)

| conformer | shape | ΔE (eV) |
| --- | --- | --- |
| 1 | C1-Si2-C5-C6 121°; C5-C6-C7-O8 0°; C6-C7-O9-C10 -180°; C7-O9-C10-C11 180° | 0.000 |
| 2 | C1-Si2-C5-C6 -121°; C5-C6-C7-O8 0°; C6-C7-O9-C10 -179°; C7-O9-C10-C11 79° | 0.002 |
| 3 | C1-Si2-C5-C6 119°; C5-C6-C7-O8 -179°; C6-C7-O9-C10 -179°; C7-O9-C10-C11 79° | 0.027 |
| 4 | C1-Si2-C5-C6 -179°; C5-C6-C7-O8 0°; C6-C7-O9-C10 -180°; C7-O9-C10-C11 179° | 0.051 |